## Proton affinities (computed, isolated molecules, 298.15 K, from a machine-learned potential, ±2 kJ/mol)

### OCCC=Cc1ccncc1

| ion formed | atom | proton affinity (kJ/mol) |
| --- | --- | --- |
| OCCC=Cc1cc[nH+]cc1 | N | 964.2 |
| [OH2+]CCC=Cc1ccncc1 | O | 796.4 |

### OOC=CCc1ccccc1

| ion formed | atom | proton affinity (kJ/mol) |
| --- | --- | --- |
| O[OH+]C=CCc1ccccc1 | O | 788.7 |

### SC=CC1CC1

| ion formed | atom | proton affinity (kJ/mol) |
| --- | --- | --- |
| [SH2+]C=CC1CC1 | S | 798.6 |